Reaction enthalpies from bond strengths (computed, gas phase, 298.15 K, bond dissociation enthalpies in kJ/mol, ±2 kJ/mol):

O=C(C=CC(O)S)C(F)(F)F + CCl -> CS + O=C(C=CC(O)Cl)C(F)(F)F
Broken: S-C in O=C(C=CC(O)S)C(F)(F)F 186, C-Cl in CCl 350
Formed: S-C in CS 311, C-Cl in O=C(C=CC(O)Cl)C(F)(F)F 225
ΔH = 536 - 536 = 0 kJ/mol

F[SiH2]OCCCl + ClCl -> F[SiH2]OC(Cl)CCl + Cl
Broken: C-H in F[SiH2]OCCCl 399, Cl-Cl in ClCl 242
Formed: C-Cl in F[SiH2]OC(Cl)CCl 339, H-Cl in Cl 431
ΔH = 641 - 770 = -129 kJ/mol